Enthalpies of homolysis, calculated (isolated molecules, 298.15 K, some bonds left out, from a machine-learned potential, ±3 kJ/mol):

**C=CCC(N)(C#N)COc1ccccc1**

bond: radicals formed; enthalpy of homolysis (kJ/mol)
C-H: C=CCC(N)(C#N)COc1cc[c]cc1 + hydrogen atom ([H]); 475.9
C-H: C=CCC(N)(C#N)COc1c[c]ccc1 + hydrogen atom ([H]); 471.7
C-H: C=CCC(N)(C#N)COc1[c]cccc1 + hydrogen atom ([H]); 471.0
C-H: [CH]=CCC(N)(C#N)COc1ccccc1 + hydrogen atom ([H]); 468.3
C-C: C=CC[C](N)COc1ccccc1 + [C]#N; 463.9
C-H: C=[C]CC(N)(C#N)COc1ccccc1 + hydrogen atom ([H]); 456.7
N-H: C=CCC([NH])(C#N)COc1ccccc1 + hydrogen atom ([H]); 437.4
C-C: vinyl radical ([CH]=C) + [CH2]C(N)(C#N)COc1ccccc1; 431.0
C-O: C=CCC(N)(C#N)C[O] + phenyl radical ([c]1ccccc1); 426.5
C-H: C=CCC(N)(C#N)[CH]Oc1ccccc1 + hydrogen atom ([H]); 409.6
C-H: C=C[CH]C(N)(C#N)COc1ccccc1 + hydrogen atom ([H]); 377.8
C-N: C=CC[C](C#N)COc1ccccc1 + amino radical ([NH2]); 337.4
C-C: C=CC[C](N)C#N + [CH2]Oc1ccccc1; 309.0
C-O: [CH2]C(N)(C#N)CC=C + phenoxy radical ([O]c1ccccc1); 285.5
C-C: allyl radical ([CH2]C=C) + N#C[C](N)COc1ccccc1; 250.8

**C=CCC(N)(C#N)c1ccc(C#N)cc1**

C-C: C=CCC(N)(C#N)c1cc[c]cc1 + [C]#N; 555.3
C-H: C=CCC(N)(C#N)c1c[c]c(C#N)cc1 + hydrogen atom ([H]); 480.1
C-H: C=CCC(N)(C#N)c1[c]cc(C#N)cc1 + hydrogen atom ([H]); 474.2
C-H: [CH]=CCC(N)(C#N)c1ccc(C#N)cc1 + hydrogen atom ([H]); 466.8
C-H: C=[C]CC(N)(C#N)c1ccc(C#N)cc1 + hydrogen atom ([H]); 453.3
N-H: C=CCC([NH])(C#N)c1ccc(C#N)cc1 + hydrogen atom ([H]); 434.6
C-C: vinyl radical ([CH]=C) + [CH2]C(N)(C#N)c1ccc(C#N)cc1; 429.9
C-C: C=CC[C](N)c1ccc(C#N)cc1 + [C]#N; 407.2
C-C: C=CC[C](N)C#N + N#Cc1cc[c]cc1; 364.7
C-H: C=C[CH]C(N)(C#N)c1ccc(C#N)cc1 + hydrogen atom ([H]); 363.8
C-N: C=CC[C](C#N)c1ccc(C#N)cc1 + amino radical ([NH2]); 288.0
C-C: allyl radical ([CH2]C=C) + N#C[C](N)c1ccc(C#N)cc1; 214.4

**C=CCC(N)(C#N)c1ccc(C(F)(F)F)cc1**

C-F: C=CCC(N)(C#N)c1ccc([C](F)F)cc1 + fluorine atom ([F]); 497.9
C-H: C=CCC(N)(C#N)c1c[c]c(C(F)(F)F)cc1 + hydrogen atom ([H]); 479.0
C-H: C=CCC(N)(C#N)c1[c]cc(C(F)(F)F)cc1 + hydrogen atom ([H]); 476.3
C-H: [CH]=CCC(N)(C#N)c1ccc(C(F)(F)F)cc1 + hydrogen atom ([H]); 468.4
C-C: C=CCC(N)(C#N)c1cc[c]cc1 + F[C](F)F; 462.3
C-H: C=[C]CC(N)(C#N)c1ccc(C(F)(F)F)cc1 + hydrogen atom ([H]); 456.4
N-H: C=CCC([NH])(C#N)c1ccc(C(F)(F)F)cc1 + hydrogen atom ([H]); 437.2
C-C: vinyl radical ([CH]=C) + [CH2]C(N)(C#N)c1ccc(C(F)(F)F)cc1; 433.2
C-C: C=CC[C](N)c1ccc(C(F)(F)F)cc1 + [C]#N; 416.3
C-H: C=C[CH]C(N)(C#N)c1ccc(C(F)(F)F)cc1 + hydrogen atom ([H]); 379.2
C-C: C=CC[C](N)C#N + FC(F)(F)c1cc[c]cc1; 368.3
C-N: C=CC[C](C#N)c1ccc(C(F)(F)F)cc1 + amino radical ([NH2]); 292.9
C-C: allyl radical ([CH2]C=C) + N#C[C](N)c1ccc(C(F)(F)F)cc1; 219.8

**C=CCCC(N)(C#N)c1ccc(Cl)cc1**

C-H: C=CCCC(N)(C#N)c1c[c]c(Cl)cc1 + hydrogen atom ([H]); 479.0
C-H: C=CCCC(N)(C#N)c1[c]cc(Cl)cc1 + hydrogen atom ([H]); 475.4
C-H: [CH]=CCCC(N)(C#N)c1ccc(Cl)cc1 + hydrogen atom ([H]); 465.8
C-H: C=[C]CCC(N)(C#N)c1ccc(Cl)cc1 + hydrogen atom ([H]); 452.5
N-H: C=CCCC([NH])(C#N)c1ccc(Cl)cc1 + hydrogen atom ([H]); 431.6
C-H: C=CC[CH]C(N)(C#N)c1ccc(Cl)cc1 + hydrogen atom ([H]); 420.9
C-C: C=CCC[C](N)c1ccc(Cl)cc1 + [C]#N; 420.2
C-C: vinyl radical ([CH]=C) + [CH2]CC(N)(C#N)c1ccc(Cl)cc1; 419.3
C-Cl: C=CCCC(N)(C#N)c1cc[c]cc1 + chlorine atom ([Cl]); 405.9
C-C: C=CCC[C](N)C#N + Clc1cc[c]cc1; 365.2
C-H: C=C[CH]CC(N)(C#N)c1ccc(Cl)cc1 + hydrogen atom ([H]); 352.1
C-C: allyl radical ([CH2]C=C) + [CH2]C(N)(C#N)c1ccc(Cl)cc1; 323.4
C-N: C=CCC[C](C#N)c1ccc(Cl)cc1 + amino radical ([NH2]); 286.4
C-C: [CH2]CC=C + N#C[C](N)c1ccc(Cl)cc1; 279.5

**CC#CC(C)(N)C#N**

C-C: methyl radical ([CH3]) + [C]#CC(C)(N)C#N; 532.8
C-H: [CH2]C(N)(C#N)C#CC + hydrogen atom ([H]); 436.8
N-H: CC#CC(C)([NH])C#N + hydrogen atom ([H]); 432.5
C-C: [C]#CC + C[C](N)C#N; 432.3
C-C: CC#C[C](C)N + [C]#N; 410.2
C-N: CC#C[C](C)C#N + amino radical ([NH2]); 279.8
C-C: CC#C[C](N)C#N + methyl radical ([CH3]); 274.4

**CC#CC(N)(C#N)CC(F)(F)F**

C-C: methyl radical ([CH3]) + [C]#CC(N)(C#N)CC(F)(F)F; 535.5
C-F: CC#CC(N)(C#N)C[C](F)F + fluorine atom ([F]); 526.8
C-H: CC#CC(N)(C#N)[CH]C(F)(F)F + hydrogen atom ([H]); 437.9
N-H: CC#CC([NH])(C#N)CC(F)(F)F + hydrogen atom ([H]); 433.5
C-C: [C]#CC + N#C[C](N)CC(F)(F)F; 420.2
C-C: [CH2]C(N)(C#N)C#CC + F[C](F)F; 414.0
C-C: CC#C[C](N)CC(F)(F)F + [C]#N; 389.7
C-H: [CH2]C#CC(N)(C#N)CC(F)(F)F + hydrogen atom ([H]); 385.1
C-N: CC#C[C](C#N)CC(F)(F)F + amino radical ([NH2]); 273.0
C-C: CC#C[C](N)C#N + [CH2]C(F)(F)F; 265.1

**CC#CC(N)(C#N)COC**

C-C: methyl radical ([CH3]) + [C]#CC(N)(C#N)COC; 533.3
N-H: CC#CC([NH])(C#N)COC + hydrogen atom ([H]); 437.8
C-C: [C]#CC + COC[C](N)C#N; 433.1
C-H: CC#CC(N)(C#N)[CH]OC + hydrogen atom ([H]); 408.9
C-C: CC#C[C](N)COC + [C]#N; 408.4
C-H: [CH2]OCC(N)(C#N)C#CC + hydrogen atom ([H]); 406.9
C-H: [CH2]C#CC(N)(C#N)COC + hydrogen atom ([H]); 384.7
C-O: [CH2]C(N)(C#N)C#CC + methoxy radical (C[O]); 370.9
C-O: CC#CC(N)(C#N)C[O] + methyl radical ([CH3]); 352.2
C-N: CC#C[C](C#N)COC + amino radical ([NH2]); 289.0
C-C: CC#C[C](N)C#N + [CH2]OC; 260.9

**CC#CC(N)(C#N)Cc1ccc(N)cc1**

C-C: methyl radical ([CH3]) + [C]#CC(N)(C#N)Cc1ccc(N)cc1; 531.7
C-H: CC#CC(N)(C#N)Cc1c[c]c(N)cc1 + hydrogen atom ([H]); 474.2
C-H: CC#CC(N)(C#N)Cc1[c]cc(N)cc1 + hydrogen atom ([H]); 472.0
C-C: [CH2]C(N)(C#N)C#CC + Nc1cc[c]cc1; 451.9
C-N: CC#CC(N)(C#N)Cc1cc[c]cc1 + amino radical ([NH2]); 437.3
N-H: CC#CC([NH])(C#N)Cc1ccc(N)cc1 + hydrogen atom ([H]); 436.0
C-C: [C]#CC + N#C[C](N)Cc1ccc(N)cc1; 435.4
C-C: CC#C[C](N)Cc1ccc(N)cc1 + [C]#N; 413.6
C-H: [CH2]C#CC(N)(C#N)Cc1ccc(N)cc1 + hydrogen atom ([H]); 383.7
C-H: CC#CC(N)(C#N)[CH]c1ccc(N)cc1 + hydrogen atom ([H]); 383.1
N-H: CC#CC(N)(C#N)Cc1ccc([NH])cc1 + hydrogen atom ([H]); 381.0
C-N: CC#C[C](C#N)Cc1ccc(N)cc1 + amino radical ([NH2]); 286.9
C-C: CC#C[C](N)C#N + [CH2]c1ccc(N)cc1; 225.8